# Enthalpies of isomers of C3H3N3O2 (calculated, isolated molecules, 298.15 K, machine-learned potential, ±0.18 kcal/mol)

isomer,relative enthalpy (kcal/mol)
O/N=C\c1cnno1,0.0
O/N=C/c1cnno1,0.7